Enthalpies of isomers, computed (gas phase, 298.15 K, from a machine-learned potential, ±1.3 kJ/mol):

**C12H10O2**

isomer: relative enthalpy (kJ/mol)
- C#Cc1cccc(/C=C\CC(=O)O)c1: 7.6
- C#Cc1cccc(/C=C/CC(=O)O)c1: 0.0

**C11H16F2N4O2**

- CN(CCC(=O)[C@@H]1CCN[C@@H]1C(F)F)c1nnco1: 10.1
- CN(CCC(=O)[C@@H]1CCN[C@H]1C(F)F)c1nnco1: 0.0

**C6H8O3**

- O=C/C=C/OC[C@@H]1CO1: 176.2
- O=C[C@@H](O)/C=C/[C@@H]1CO1: 159.9
- O=C[C@@H](/C=C\O)[C@H]1CO1: 148.4
- C=CO[C@@H](C=O)/C=C\O: 125.9
- C=CO[C@@H](C=C)C(=O)O: 55.5
- C=COC/C=C/C(=O)O: 35.1
- CC(=O)/C=C\[C@@H](O)C=O: 33.2
- C=CCO/C=C/C(=O)O: 30.4
- CC(=O)[C@@H](O)/C=C/C=O: 27.3
- C=C[C@@H](C=O)C(=O)OC: 26.9
- C=C[C@@H](C=O)OC(C)=O: 8.8
- CC(=O)O/C=C\CC=O: 0.0

**C5H8O2**

- COCC=C=CO: 157.3
- C1C[C@@H]([C@@H]2CO2)O1: 147.3
- C[C@@H]1O[C@H]1[C@@H]1CO1: 141.0
- CO/C=C/C(C)=O: 0.0

**C11H7F3N2O**

- O/N=C\c1c(C(F)(F)F)ccc2ncccc12: 2.4
- O/N=C/c1c(C(F)(F)F)ccc2ncccc12: 0.0

**C8H17Br**

- CC(C)(C)CCCCBr: 6.9
- CCC[C@@H](Br)C(C)(C)C: 0.0

**C9H14N4O2**

- O/N=C\c1ccccc1NCNCNO: 26.1
- O/N=C/c1ccccc1NCNCNO: 0.0

**C4H9NOS**

- COCCC(N)=S: 39.1
- NC(=S)CCCO: 0.0